Calculated electron affinities of radicals (gas phase, 298.15 K, machine-learned potential, ±2 kJ/mol)

| radical | anion | electron affinity (kJ/mol) |
| --- | --- | --- |
| [C]#CCC(=O)OCCO | [C-]#CCC(=O)OCCO | 351.1 |
| C#C[CH]C(=O)OCCO | C#C[CH-]C(=O)OCCO | 217.7 |
| C#CCC(=O)OCC[O] | C#CCC(=O)OCC[O-] | 241.2 |